## Calculated reaction energies (isolated molecules, 298.15 K, machine-learned potential, ±0.04 eV)

reaction: reaction enthalpy (eV); Gibbs energy of reaction (eV)
CC(CBr)c1ccnc(OC(=O)C2CCCN2)c1 + O = CC(CBr)c1ccnc(O)c1 + O=C(O)C1CCCN1: -0.353; -0.417
CC(CBr)c1ccnc(OC(=O)C2CCCN2)c1 + C = CCBr + CCc1ccnc(OC(=O)C2CCCN2)c1: 0.137; 0.016